Relaxed molecules, calculated positions (Å). Atoms in the order of the SMILES, hydrogens last

{"atoms": ["O", "N", "O", "C", "S", "C", "Si", "H", "H", "H", "H", "H", "H", "H"],
 "positions": [[-1.118, -0.854, -2.168], [-1.957, -0.243, -1.52], [-2.801, 0.508, -1.976], [-1.91, -0.417, -0.033], [-0.683, 0.654, 0.705], [0.841, -0.199, 0.265], [2.322, 0.73, 0.961], [-2.884, -0.127, 0.346], [-1.688, -1.464, 0.151], [0.825, -1.211, 0.674], [0.927, -0.263, -0.819], [3.541, -0.004, 0.576], [2.361, 2.094, 0.407], [2.222, 0.795, 2.43]]}

Bonds of each atom but hydrogen, with their lengths:
O1: N2 1.224
N2: O1 1.224, O3 1.218, C4 1.498
O3: N2 1.218
C4: N2 1.498, S5 1.788, H8 1.085, H9 1.086
S5: C4 1.788, C6 1.801
C6: S5 1.801, Si7 1.882, H10 1.092, H11 1.089
Si7: C6 1.882, H12 1.474, H13 1.473, H14 1.474

Double bond: O1=N2

SMILES: O=[N+]([O-])CSC[SiH3]


{"atoms": ["N", "C", "O", "C", "C", "O", "O", "C", "C", "O", "H", "H", "H", "H", "H", "H", "H", "H", "H"],
 "positions": [[-0.515, -1.1, -0.914], [0.209, -0.703, 0.281], [0.549, -1.81, 1.101], [1.541, -0.067, -0.102], [1.441, 1.204, -0.932], [2.143, 2.157, -0.729], [0.548, 1.188, -1.929], [-0.633, 0.254, 1.095], [-1.692, 1.085, 0.537], [-2.003, -0.131, 1.241], [-0.084, -1.937, -1.288], [-1.473, -1.325, -0.668], [-0.263, -2.149, 1.491], [2.105, 0.165, 0.797], [2.112, -0.805, -0.671], [0.028, 0.358, -1.858], [-0.154, 0.567, 2.016], [-1.971, 1.989, 1.06], [-1.892, 1.063, -0.525]]}

Bonds of each atom but hydrogen, with their lengths:
N1: C2 1.453, H11 1.013, H12 1.014
C2: N1 1.453, O3 1.419, C4 1.525, C8 1.512
O3: C2 1.419, H13 0.962
C4: C2 1.525, C5 1.521, H14 1.086, H15 1.093
C5: C4 1.521, O6 1.201, O7 1.339
O6: C5 1.201
O7: C5 1.339, H16 0.982
C8: C2 1.512, C9 1.457, O10 1.431, H17 1.084
C9: C8 1.457, O10 1.439, H18 1.081, H19 1.081
O10: C8 1.431, C9 1.439

Double bond: C5=O6

SMILES: N[C@@](O)(CC(=O)O)[C@H]1CO1


{"atoms": ["F", "C", "C", "C", "C", "C", "C", "C", "C", "F", "F", "F", "C", "C", "H", "H", "H", "H", "H", "H", "H", "H"],
 "positions": [[1.108, 1.861, -2.395], [0.922, 2.713, -1.345], [1.832, 2.582, -0.185], [0.378, 2.148, -0.065], [0.003, 0.721, 0.075], [-1.163, 0.404, 0.775], [-1.557, -0.913, 0.957], [-0.781, -1.941, 0.432], [-1.219, -3.363, 0.603], [-0.196, -4.218, 0.514], [-2.112, -3.727, -0.33], [-1.805, -3.563, 1.791], [0.376, -1.644, -0.277], [0.766, -0.324, -0.452], [0.584, 3.683, -1.68], [2.151, 3.472, 0.334], [2.557, 1.785, -0.239], [-0.269, 2.824, 0.478], [-1.766, 1.2, 1.19], [-2.454, -1.142, 1.514], [0.978, -2.443, -0.685], [1.667, -0.114, -1.009]]}

Bonds of each atom but hydrogen, with their lengths:
F1: C2 1.365
C2: F1 1.365, C3 1.480, C4 1.501, H15 1.080
C3: C2 1.480, C4 1.522, H16 1.079, H17 1.079
C4: C2 1.501, C3 1.522, C5 1.482, H18 1.082
C5: C4 1.482, C6 1.396, C14 1.397
C6: C5 1.396, C7 1.387, H19 1.081
C7: C6 1.387, C8 1.391, H20 1.080
C8: C7 1.391, C9 1.498, C13 1.389
C9: C8 1.498, F10 1.336, F11 1.342, F12 1.340
F10: C9 1.336
F11: C9 1.342
F12: C9 1.340
C13: C8 1.389, C14 1.387, H21 1.080
C14: C5 1.397, C13 1.387, H22 1.080

Aromatic bonds: C5:C6, C5:C14, C6:C7, C7:C8, C8:C13, C13:C14

SMILES: F[C@@H]1C[C@@H]1c1ccc(C(F)(F)F)cc1